Electron affinities of radicals, calculated (gas phase, 298.15 K, from a machine-learned potential, ±0.03 eV)

radical	anion	electron affinity (eV)
C[N]c1cc(OC(F)(F)F)nc2c1C(CN)C(C(C)C)(N(C)C)S2	C[N-]c1cc(OC(F)(F)F)nc2c1C(CN)C(C(C)C)(N(C)C)S2	2.765